## Calculated bond lengths and angles (gas phase, atoms numbered as in the SMILES, hydrogens last)

### N/C(CC(=O)O)=N/O

| bond | length (Å) |
| --- | --- |
| N1-C2 | 1.385 |
| C2-C3 | 1.499 |
| C3-C4 | 1.504 |
| C4=O5 | 1.205 |
| C4-O6 | 1.344 |
| C2=N7 | 1.281 |
| N7-O8 | 1.416 |
| N1-H9 | 1.010 |
| N1-H10 | 1.009 |
| C3-H11 | 1.092 |
| C3-H12 | 1.087 |
| O6-H13 | 0.966 |
| O8-H14 | 0.958 |

| angle | value (degrees) |
| --- | --- |
| N1-C2-C3 | 117.6 |
| N1-C2-N7 | 118.1 |
| C3-C2-N7 | 124.0 |
| C2-C3-C4 | 115.2 |
| C3-C4-O5 | 127.2 |
| C3-C4-O6 | 110.4 |
| O5-C4-O6 | 122.4 |
| C2-N7-O8 | 111.4 |

### N/C(CC(=O)O)=N\O

| bond | length (Å) |
| --- | --- |
| N1-C2 | 1.368 |
| C2-C3 | 1.498 |
| C3-C4 | 1.506 |
| C4=O5 | 1.206 |
| C4-O6 | 1.342 |
| C2=N7 | 1.285 |
| N7-O8 | 1.419 |
| N1-H9 | 1.008 |
| N1-H10 | 1.006 |
| C3-H11 | 1.085 |
| C3-H12 | 1.093 |
| O6-H13 | 0.966 |
| O8-H14 | 0.958 |

| angle | value (degrees) |
| --- | --- |
| N1-C2-C3 | 118.8 |
| N1-C2-N7 | 125.5 |
| C3-C2-N7 | 115.5 |
| C2-C3-C4 | 114.3 |
| C3-C4-O5 | 125.9 |
| C3-C4-O6 | 111.5 |
| O5-C4-O6 | 122.5 |
| C2-N7-O8 | 108.9 |

### CCCCCCCCl

| bond | length (Å) |
| --- | --- |
| C1-C2 | 1.522 |
| C2-C3 | 1.522 |
| C3-C4 | 1.521 |
| C4-C5 | 1.522 |
| C5-C6 | 1.521 |
| C6-C7 | 1.513 |
| C7-Cl8 | 1.792 |
| C1-H9 | 1.089 |
| C1-H10 | 1.090 |
| C1-H11 | 1.090 |
| C2-H12 | 1.093 |
| C2-H13 | 1.093 |
| C3-H14 | 1.094 |
| C3-H15 | 1.094 |
| C4-H16 | 1.094 |
| C4-H17 | 1.094 |
| C5-H18 | 1.092 |
| C5-H19 | 1.094 |
| C6-H20 | 1.092 |
| C6-H21 | 1.094 |
| C7-H22 | 1.087 |
| C7-H23 | 1.086 |

| angle | value (degrees) |
| --- | --- |
| C1-C2-C3 | 112.6 |
| C2-C3-C4 | 113.1 |
| C3-C4-C5 | 113.0 |
| C4-C5-C6 | 112.4 |
| C5-C6-C7 | 113.9 |
| C6-C7-Cl8 | 111.8 |

### CS(=O)(=O)[C@]1(F)[C@H]2CC[C@H]2CN[C@@]1(N)CSc1ccnnc1

| bond | length (Å) |
| --- | --- |
| C1-S2 | 1.764 |
| S2=O3 | 1.439 |
| S2=O4 | 1.432 |
| S2-C5 | 1.844 |
| C5-F6 | 1.391 |
| C5-C7 | 1.518 |
| C7-C8 | 1.545 |
| C8-C9 | 1.549 |
| C9-C10 | 1.546 |
| C10-C11 | 1.512 |
| C11-N12 | 1.472 |
| N12-C13 | 1.456 |
| C13-N14 | 1.454 |
| C13-C15 | 1.540 |
| C15-S16 | 1.816 |
| S16-C17 | 1.751 |
| C17:C18 | 1.381 |
| C18:C19 | 1.396 |
| C19:N20 | 1.327 |
| N20:N21 | 1.338 |
| N21:C22 | 1.323 |
| C13-C5 | 1.553 |
| C22:C17 | 1.406 |
| C10-C7 | 1.545 |
| C1-H23 | 1.086 |
| C1-H24 | 1.084 |
| C1-H25 | 1.088 |
| C7-H26 | 1.087 |
| C8-H27 | 1.087 |
| C8-H28 | 1.086 |
| C9-H29 | 1.089 |
| C9-H30 | 1.088 |
| C10-H31 | 1.086 |
| C11-H32 | 1.096 |
| C11-H33 | 1.090 |
| N12-H34 | 1.011 |
| N14-H35 | 1.012 |
| N14-H36 | 1.011 |
| C15-H37 | 1.091 |
| C15-H38 | 1.089 |
| C18-H39 | 1.079 |
| C19-H40 | 1.081 |
| C22-H41 | 1.083 |

| angle | value (degrees) |
| --- | --- |
| C1-S2-O3 | 108.5 |
| C1-S2-O4 | 107.6 |
| C1-S2-C5 | 105.2 |
| O3-S2-O4 | 119.5 |
| O3-S2-C5 | 108.1 |
| O4-S2-C5 | 107.1 |
| S2-C5-F6 | 104.4 |
| S2-C5-C7 | 108.1 |
| S2-C5-C13 | 116.5 |
| F6-C5-C7 | 111.2 |
| F6-C5-C13 | 107.6 |
| C7-C5-C13 | 108.9 |
| C5-C7-C8 | 119.5 |
| C5-C7-C10 | 114.4 |

### CS(=O)(=O)[C@]1(F)[C@@H]2CC[C@H]2CN[C@@]1(N)CSc1ccnnc1

| bond | length (Å) |
| --- | --- |
| C1-S2 | 1.764 |
| S2=O3 | 1.432 |
| S2=O4 | 1.441 |
| S2-C5 | 1.843 |
| C5-F6 | 1.389 |
| C5-C7 | 1.505 |
| C7-C8 | 1.546 |
| C8-C9 | 1.559 |
| C9-C10 | 1.545 |
| C10-C11 | 1.508 |
| C11-N12 | 1.474 |
| N12-C13 | 1.468 |
| C13-N14 | 1.449 |
| C13-C15 | 1.542 |
| C15-S16 | 1.813 |
| S16-C17 | 1.768 |
| C17:C18 | 1.379 |
| C18:C19 | 1.395 |
| C19:N20 | 1.329 |
| N20:N21 | 1.335 |
| N21:C22 | 1.329 |
| C13-C5 | 1.585 |
| C22:C17 | 1.399 |
| C10-C7 | 1.525 |
| C1-H23 | 1.088 |
| C1-H24 | 1.085 |
| C1-H25 | 1.084 |
| C7-H26 | 1.095 |
| C8-H27 | 1.086 |
| C8-H28 | 1.084 |
| C9-H29 | 1.086 |
| C9-H30 | 1.091 |
| C10-H31 | 1.094 |
| C11-H32 | 1.093 |
| C11-H33 | 1.089 |
| N12-H34 | 1.014 |
| N14-H35 | 1.014 |
| N14-H36 | 1.014 |
| C15-H37 | 1.086 |
| C15-H38 | 1.087 |
| C18-H39 | 1.081 |
| C19-H40 | 1.081 |
| C22-H41 | 1.080 |

| angle | value (degrees) |
| --- | --- |
| C1-S2-O3 | 107.8 |
| C1-S2-O4 | 109.1 |
| C1-S2-C5 | 103.8 |
| O3-S2-O4 | 118.8 |
| O3-S2-C5 | 108.8 |
| O4-S2-C5 | 107.5 |
| S2-C5-F6 | 104.0 |
| S2-C5-C7 | 112.5 |
| S2-C5-C13 | 112.3 |
| F6-C5-C7 | 110.8 |
| F6-C5-C13 | 109.9 |
| C7-C5-C13 | 107.3 |
| C5-C7-C8 | 134.7 |
| C5-C7-C10 | 113.6 |

### CS(=O)(=O)[C@]1(F)[C@@H]2CC[C@@H]2CN[C@]1(N)CSc1ccnnc1

| bond | length (Å) |
| --- | --- |
| C1-S2 | 1.764 |
| S2=O3 | 1.434 |
| S2=O4 | 1.436 |
| S2-C5 | 1.831 |
| C5-F6 | 1.391 |
| C5-C7 | 1.520 |
| C7-C8 | 1.550 |
| C8-C9 | 1.547 |
| C9-C10 | 1.544 |
| C10-C11 | 1.518 |
| C11-N12 | 1.455 |
| N12-C13 | 1.453 |
| C13-N14 | 1.444 |
| C13-C15 | 1.550 |
| C15-S16 | 1.812 |
| S16-C17 | 1.756 |
| C17:C18 | 1.383 |
| C18:C19 | 1.391 |
| C19:N20 | 1.330 |
| N20:N21 | 1.333 |
| N21:C22 | 1.330 |
| C13-C5 | 1.570 |
| C22:C17 | 1.400 |
| C10-C7 | 1.547 |
| C1-H23 | 1.085 |
| C1-H24 | 1.086 |
| C1-H25 | 1.088 |
| C7-H26 | 1.091 |
| C8-H27 | 1.086 |
| C8-H28 | 1.085 |
| C9-H29 | 1.088 |
| C9-H30 | 1.088 |
| C10-H31 | 1.088 |
| C11-H32 | 1.100 |
| C11-H33 | 1.089 |
| N12-H34 | 1.013 |
| N14-H35 | 1.014 |
| N14-H36 | 1.012 |
| C15-H37 | 1.089 |
| C15-H38 | 1.085 |
| C18-H39 | 1.081 |
| C19-H40 | 1.081 |
| C22-H41 | 1.079 |

| angle | value (degrees) |
| --- | --- |
| C1-S2-O3 | 108.6 |
| C1-S2-O4 | 108.0 |
| C1-S2-C5 | 103.0 |
| O3-S2-O4 | 119.5 |
| O3-S2-C5 | 108.4 |
| O4-S2-C5 | 108.1 |
| S2-C5-F6 | 103.6 |
| S2-C5-C7 | 111.4 |
| S2-C5-C13 | 111.6 |
| F6-C5-C7 | 106.3 |
| F6-C5-C13 | 106.5 |
| C7-C5-C13 | 116.3 |
| C5-C7-C8 | 125.6 |
| C5-C7-C10 | 117.2 |